## Electron affinities of radicals, computed (gas phase, 298.15 K, from a machine-learned potential, ±0.5 kcal/mol)

radical: anion; electron affinity (kcal/mol)
[NH]N1CCC(Cc2ccccc2)C1: [NH-]N1CCC(Cc2ccccc2)C1; 4.6
[NH]N1CCC(Cl)C1: [NH-]N1CCC(Cl)C1; 10.1